**Calculated conformers (isolated molecules, atoms numbered as in the SMILES, hydrogens last, ±0.4 kJ/mol)**

C[C@H](CS(N)(=O)=O)c1nnoc1OC(=O)[C@@H]1CNCN1

conformer,shape,energy above the lowest (kJ/mol)
1,C1-C2-C3-S4 171°; C2-C3-S4-N5 80°; C3-S4-N5-H27 112°; C1-C2-C8-N9 41°; O11-C12-O13-C14 -136°; hydrogen bond N20-H···O15 2.24 Å,0.00
2,C1-C2-C3-S4 -71°; C2-C3-S4-N5 58°; C3-S4-N5-H27 119°; C1-C2-C8-N9 -131°; O11-C12-O13-C14 84°; hydrogen bond N5-H···N20 2.07 Å,4.00
3,C1-C2-C3-S4 83°; C2-C3-S4-N5 64°; C3-S4-N5-H27 108°; C1-C2-C8-N9 66°; O11-C12-O13-C14 -122°,6.92
4,C1-C2-C3-S4 65°; C2-C3-S4-N5 -81°; C3-S4-N5-H27 122°; C1-C2-C8-N9 53°; O11-C12-O13-C14 122°,7.53
5,C1-C2-C3-S4 79°; C2-C3-S4-N5 175°; C3-S4-N5-H27 -115°; C1-C2-C8-N9 67°; O11-C12-O13-C14 -116°,9.81

C[C@H](CS)[C@@]1(Cl)SCC[C@@]1(CO)OCB(O)O

conformer,shape,energy above the lowest (kJ/mol)
1,C1-C2-C3-S4 70°; C2-C3-S4-H24 68°; C1-C2-C5-Cl6 65°; C9-C10-C11-O12 62°; C10-C11-O12-H31 57°; hydrogen bond O17-H···O13 2.16 Å,0.00
2,C1-C2-C3-S4 63°; C2-C3-S4-H24 74°; C1-C2-C5-Cl6 -62°; C9-C10-C11-O12 47°; C10-C11-O12-H31 92°; hydrogen bond O12-H···O16 2.15 Å; hydrogen bond O16-H···O13 2.16 Å,8.76
3,C1-C2-C3-S4 -58°; C2-C3-S4-H24 161°; C1-C2-C5-Cl6 -62°; C9-C10-C11-O12 51°; C10-C11-O12-H31 173°; hydrogen bond O17-H···O12 1.96 Å,11.32
4,C1-C2-C3-S4 75°; C2-C3-S4-H24 -174°; C1-C2-C5-Cl6 -175°; C9-C10-C11-O12 49°; C10-C11-O12-H31 177°; hydrogen bond O16-H···O12 1.88 Å,11.84
5,C1-C2-C3-S4 73°; C2-C3-S4-H24 -77°; C1-C2-C5-Cl6 -174°; C9-C10-C11-O12 53°; C10-C11-O12-H31 -77°; hydrogen bond O17-H···O12 1.82 Å,12.80

C[C@H](CS)CN(C)[C@H]1C[C@H](S)[C@@H](Cl)[C@H]1C=O

conformer,shape,energy above the lowest (kJ/mol)
1,C1-C2-C3-S4 67°; C2-C3-S4-H23 69°; C1-C2-C5-N6 -52°; C2-C5-N6-C7 -65°; C5-N6-C8-C9 -179°,0.00
2,C1-C2-C3-S4 67°; C2-C3-S4-H23 72°; C1-C2-C5-N6 -172°; C2-C5-N6-C7 80°; C5-N6-C8-C9 57°,3.44
3,C1-C2-C3-S4 67°; C2-C3-S4-H23 -70°; C1-C2-C5-N6 176°; C2-C5-N6-C7 67°; C5-N6-C8-C9 60°,6.36
4,C1-C2-C3-S4 66°; C2-C3-S4-H23 73°; C1-C2-C5-N6 177°; C2-C5-N6-C7 67°; C5-N6-C8-C9 60°,7.26
5,C1-C2-C3-S4 169°; C2-C3-S4-H23 76°; C1-C2-C5-N6 -57°; C2-C5-N6-C7 -69°; C5-N6-C8-C9 176°,11.18

C[C@H](CS[C@]12CCCN[C@H]1CSCC2)Oc1cccnc1

conformer,shape,energy above the lowest (kJ/mol)
1,C1-C2-C3-S4 -50°; C2-C3-S4-C5 -116°; C3-S4-C5-C6 177°; C1-C2-O15-C16 -158°; C2-O15-C16-C17 -176°; S4 on C5 axial; C14 on C5 equatorial; C11 on C10 axial; S4 on C5 equatorial; C6 on C5 axial; N9 on C10 equatorial,0.00
2,C1-C2-C3-S4 81°; C2-C3-S4-C5 -158°; C3-S4-C5-C6 -171°; C1-C2-O15-C16 -162°; C2-O15-C16-C17 180°; S4 on C5 axial; C14 on C5 equatorial; C11 on C10 axial; S4 on C5 equatorial; C6 on C5 axial; N9 on C10 equatorial,8.04
3,C1-C2-C3-S4 168°; C2-C3-S4-C5 117°; C3-S4-C5-C6 -178°; C1-C2-O15-C16 -106°; C2-O15-C16-C17 -52°; S4 on C5 axial; C14 on C5 equatorial; C11 on C10 axial; S4 on C5 equatorial; C6 on C5 axial; N9 on C10 equatorial,11.95
4,C1-C2-C3-S4 -65°; C2-C3-S4-C5 132°; C3-S4-C5-C6 177°; C1-C2-O15-C16 -75°; C2-O15-C16-C17 -6°; S4 on C5 axial; C14 on C5 equatorial; C11 on C10 axial; S4 on C5 equatorial; C6 on C5 axial; N9 on C10 equatorial,14.41
5,C1-C2-C3-S4 63°; C2-C3-S4-C5 64°; C3-S4-C5-C6 157°; C1-C2-O15-C16 -75°; C2-O15-C16-C17 -42°; S4 on C5 axial; C14 on C5 equatorial; C11 on C10 axial; S4 on C5 equatorial; C6 on C5 axial; N9 on C10 equatorial,15.32

C[C@H](CS[C@]12CCCN[C@@H]1CSCC2)Oc1cccnc1

conformer,shape,energy above the lowest (kJ/mol)
1,C1-C2-C3-S4 166°; C2-C3-S4-C5 120°; C3-S4-C5-C6 -68°; C1-C2-O15-C16 -81°; C2-O15-C16-C17 -3°; S4 on C5 axial; C14 on C5 equatorial; C11 on C10 equatorial; S4 on C5 axial; C6 on C5 equatorial; N9 on C10 equatorial,0.00
2,C1-C2-C3-S4 167°; C2-C3-S4-C5 121°; C3-S4-C5-C6 -69°; C1-C2-O15-C16 -81°; C2-O15-C16-C17 179°; S4 on C5 axial; C14 on C5 equatorial; C11 on C10 equatorial; S4 on C5 axial; C6 on C5 equatorial; N9 on C10 equatorial,0.77
3,C1-C2-C3-S4 166°; C2-C3-S4-C5 165°; C3-S4-C5-C6 -78°; C1-C2-O15-C16 -82°; C2-O15-C16-C17 0°; S4 on C5 axial; C14 on C5 equatorial; C11 on C10 equatorial; S4 on C5 axial; C6 on C5 equatorial; N9 on C10 equatorial,3.11
4,C1-C2-C3-S4 75°; C2-C3-S4-C5 84°; C3-S4-C5-C6 29°; C1-C2-O15-C16 -84°; C2-O15-C16-C17 -1°; S4 on C5 axial; C14 on C5 equatorial; C11 on C10 equatorial; S4 on C5 axial; C6 on C5 equatorial; N9 on C10 equatorial,5.49
5,C1-C2-C3-S4 -172°; C2-C3-S4-C5 -65°; C3-S4-C5-C6 -41°; C1-C2-O15-C16 -88°; C2-O15-C16-C17 8°; S4 on C5 axial; C14 on C5 equatorial; C11 on C10 equatorial; S4 on C5 axial; C6 on C5 equatorial; N9 on C10 equatorial,6.29

C[C@H](CS[C@@]12CCCN[C@H]1CSCC2)Oc1cccnc1

conformer,shape,energy above the lowest (kJ/mol)
1,C1-C2-C3-S4 72°; C2-C3-S4-C5 141°; C3-S4-C5-C6 61°; C1-C2-O15-C16 -165°; C2-O15-C16-C17 -173°,0.00
2,C1-C2-C3-S4 76°; C2-C3-S4-C5 -179°; C3-S4-C5-C6 75°; C1-C2-O15-C16 -163°; C2-O15-C16-C17 -178°,1.35
3,C1-C2-C3-S4 -178°; C2-C3-S4-C5 -99°; C3-S4-C5-C6 -56°; C1-C2-O15-C16 -114°; C2-O15-C16-C17 -144°,3.04
4,C1-C2-C3-S4 61°; C2-C3-S4-C5 159°; C3-S4-C5-C6 69°; C1-C2-O15-C16 -78°; C2-O15-C16-C17 -4°,4.91
5,C1-C2-C3-S4 180°; C2-C3-S4-C5 -98°; C3-S4-C5-C6 70°; C1-C2-O15-C16 -104°; C2-O15-C16-C17 -155°,5.90